**Tautomers (computed, gas phase, 298.15 K, ±3 kJ/mol)**

tautomer A                      tautomer B                      ΔH (A to B) (kJ/mol)  ΔG (A to B) (kJ/mol)
O=C(NC(F)F)c1ccccc1             OC(=NC(F)F)c1ccccc1             49                    51
O=C(NC(F)S)c1ccccc1             OC(=NC(F)S)c1ccccc1             44                    46
O=C(NC(F)[N+](=O)[O-])c1ccccc1  [O-][N+](O)=C(F)N=C(O)c1ccccc1  86                    90
O=C(NC(F)[N+](=O)[O-])c1ccccc1  O=C(NC(F)=[N+]([O-])O)c1ccccc1  86                    86
O=C(NC(F)[N+](=O)[O-])c1ccccc1  O=[N+]([O-])C(F)N=C(O)c1ccccc1  38                    43
O=C(NC(F)c1ccccc1)c1ccccc1      OC(=NC(F)c1ccccc1)c1ccccc1      48                    49
O=C(NC(O)C(=O)O)c1ccccc1        O=C(N=C(O)C(O)O)c1ccccc1        73                    71
O=C(NC(O)C(=O)O)c1ccccc1        O=C(NC(=O)C(O)O)c1ccccc1        42                    40
O=C(NC(O)C(=O)O)c1ccccc1        O=C(NC(O)=C(O)O)c1ccccc1        105                   102
O=C(NC(O)C(=O)O)c1ccccc1        O=C(O)C(O)N=C(O)c1ccccc1        50                    49
O=C(NC(O)C(F)(F)F)c1ccccc1      OC(=NC(O)C(F)(F)F)c1ccccc1      48                    49
O=C(NC(O)[N+](=O)[O-])c1ccccc1  O=[N+]([O-])C(O)N=C(O)c1ccccc1  35                    36
O=C(NC(O)[N+](=O)[O-])c1ccccc1  [O-][N+](O)=C(O)N=C(O)c1ccccc1  60                    62
O=C(NC(O)[N+](=O)[O-])c1ccccc1  O=C(NC(O)=[N+]([O-])O)c1ccccc1  40                    39
O=C(NC(O)c1ccccc1)c1ccccc1      OC(=NC(O)c1ccccc1)c1ccccc1      53                    54
O=C(NC(S)Br)c1ccccc1            OC(=NC(S)Br)c1ccccc1            46                    47
O=C(NC(S)C(=O)O)c1ccccc1        O=C(NC(=S)C(O)O)c1ccccc1        74                    75
O=C(NC(S)C(=O)O)c1ccccc1        OC(=NC(S)=C(O)O)c1ccccc1        105                   106
O=C(NC(S)C(=O)O)c1ccccc1        O=C(N=C(S)C(O)O)c1ccccc1        104                   103
O=C(NC(S)C(=O)O)c1ccccc1        O=C(O)C(S)N=C(O)c1ccccc1        53                    51
O=C(NC(S)C1CC1)c1ccccc1         OC(=NC(S)C1CC1)c1ccccc1         48                    50
O=C(NC(S)CO)c1ccccc1            OCC(S)N=C(O)c1ccccc1            42                    41